Calculated conformers (gas phase, atoms numbered as in the SMILES, hydrogens last, machine-learned potential, ±0.1 kcal/mol):

CCO[C@H]1CC[C@]2(C#C[C@@H]3CCCNC3)CN[C@H]2OC1

{"conformer": "1", "shape": "C1-C2-O3-C4 176°; C2-O3-C4-C5 152°; C9 on C10 equatorial", "relative_energy_kcal_per_mol": 0.00}
{"conformer": "2", "shape": "C1-C2-O3-C4 -177°; C2-O3-C4-C5 85°; C9 on C10 equatorial", "relative_energy_kcal_per_mol": 0.50}
{"conformer": "3", "shape": "C1-C2-O3-C4 -84°; C2-O3-C4-C5 149°; C9 on C10 equatorial", "relative_energy_kcal_per_mol": 0.84}
{"conformer": "4", "shape": "C1-C2-O3-C4 82°; C2-O3-C4-C5 89°; C9 on C10 equatorial", "relative_energy_kcal_per_mol": 1.42}
{"conformer": "5", "shape": "C1-C2-O3-C4 180°; C2-O3-C4-C5 -65°; C9 on C10 equatorial", "relative_energy_kcal_per_mol": 2.24}

CCO[C@H]1CC[C@@]2(C#C[C@H]3CCCNC3)CN[C@H]2OC1

{"conformer": "1", "shape": "C1-C2-O3-C4 179°; C2-O3-C4-C5 82°; C9 on C10 equatorial", "relative_energy_kcal_per_mol": 0.00}
{"conformer": "2", "shape": "C1-C2-O3-C4 82°; C2-O3-C4-C5 90°; C9 on C10 equatorial", "relative_energy_kcal_per_mol": 0.44}
{"conformer": "3", "shape": "C1-C2-O3-C4 -179°; C2-O3-C4-C5 145°; C9 on C10 equatorial", "relative_energy_kcal_per_mol": 0.56}
{"conformer": "4", "shape": "C1-C2-O3-C4 -78°; C2-O3-C4-C5 134°; C9 on C10 equatorial", "relative_energy_kcal_per_mol": 0.74}
{"conformer": "5", "shape": "C1-C2-O3-C4 -172°; C2-O3-C4-C5 165°; C9 on C10 equatorial", "relative_energy_kcal_per_mol": 4.73}

COC(=O)c1ccncc1CN

{"conformer": "1", "shape": "C1-O2-C3-O4 1°; O2-C3-C5-C6 20°; C9-C10-C11-N12 100°; C10-C11-N12-H21 66°; hydrogen bond N12-H···O4 2.26 Å", "relative_energy_kcal_per_mol": 0.00}
{"conformer": "2", "shape": "C1-O2-C3-O4 1°; O2-C3-C5-C6 23°; C9-C10-C11-N12 96°; C10-C11-N12-H21 75°; hydrogen bond N12-H···O4 2.28 Å", "relative_energy_kcal_per_mol": 0.70}
{"conformer": "3", "shape": "C1-O2-C3-O4 6°; O2-C3-C5-C6 -137°; C9-C10-C11-N12 -122°; C10-C11-N12-H21 66°", "relative_energy_kcal_per_mol": 1.61}
{"conformer": "4", "shape": "C1-O2-C3-O4 -1°; O2-C3-C5-C6 -16°; C9-C10-C11-N12 7°; C10-C11-N12-H21 -170°", "relative_energy_kcal_per_mol": 1.65}

C/C(=C\B(O)O)[N+](=O)[O-]

{"conformer": "1", "shape": "C2-C3-B4-O5 2°; C3-B4-O5-H14 180°; C3-B4-O6-H15 0°; C1-C2-N7-O8 1°", "relative_energy_kcal_per_mol": 0.00}
{"conformer": "2", "shape": "C2-C3-B4-O5 -42°; C3-B4-O5-H14 -4°; C3-B4-O6-H15 178°; C1-C2-N7-O8 4°", "relative_energy_kcal_per_mol": 1.55}
{"conformer": "3", "shape": "C2-C3-B4-O5 1°; C3-B4-O5-H14 180°; C3-B4-O6-H15 -180°; C1-C2-N7-O8 0°", "relative_energy_kcal_per_mol": 2.63}

OCCc1nnc(Cl)[nH]1

{"conformer": "1", "shape": "H10-O1-C2-C3 -179°; O1-C2-C3-C4 -64°; C2-C3-C4-N5 -131°; hydrogen bond N9-H···O1 2.23 Å", "relative_energy_kcal_per_mol": 0.00}
{"conformer": "2", "shape": "H10-O1-C2-C3 -66°; O1-C2-C3-C4 63°; C2-C3-C4-N5 -12°; hydrogen bond O1-H···N5 2.12 Å", "relative_energy_kcal_per_mol": 0.26}
{"conformer": "3", "shape": "H10-O1-C2-C3 180°; O1-C2-C3-C4 -180°; C2-C3-C4-N5 0°", "relative_energy_kcal_per_mol": 3.42}
{"conformer": "4", "shape": "H10-O1-C2-C3 71°; O1-C2-C3-C4 177°; C2-C3-C4-N5 98°", "relative_energy_kcal_per_mol": 4.01}

CC(=O)NC[C@H](C)[C@]1(C)C[C@H](Br)Cc2ncnnc21

{"conformer": "1", "shape": "C1-C2-N4-C5 -180°; C2-N4-C5-C6 -106°; N4-C5-C6-C7 -172°; C5-C6-C8-C9 -179°", "relative_energy_kcal_per_mol": 0.00}
{"conformer": "2", "shape": "C1-C2-N4-C5 174°; C2-N4-C5-C6 -107°; N4-C5-C6-C7 54°; C5-C6-C8-C9 -33°; hydrogen bond N4-H···N18 2.05 Å", "relative_energy_kcal_per_mol": 2.78}
{"conformer": "3", "shape": "C1-C2-N4-C5 -178°; C2-N4-C5-C6 105°; N4-C5-C6-C7 -70°; C5-C6-C8-C9 -174°", "relative_energy_kcal_per_mol": 3.43}
{"conformer": "4", "shape": "C1-C2-N4-C5 177°; C2-N4-C5-C6 75°; N4-C5-C6-C7 -153°; C5-C6-C8-C9 -40°", "relative_energy_kcal_per_mol": 4.87}
{"conformer": "5", "shape": "C1-C2-N4-C5 -9°; C2-N4-C5-C6 -88°; N4-C5-C6-C7 -63°; C5-C6-C8-C9 -172°", "relative_energy_kcal_per_mol": 5.85}